# Reaction thermochemistry (computed, gas phase, 298.15 K, machine-learned potential, ±3 kJ/mol)

| reaction | type | reaction enthalpy (kJ/mol) |
| --- | --- | --- |
| NC(=O)CNc1cccc(C=O)c1 + OO ⇌ NC(=O)CNc1cccc(C(=O)O)c1 + O | oxidation of the C(=O)-H group with hydrogen peroxide | -364.1 |
| NC(=O)CNc1cccc(C=O)c1 + CN ⇌ CN=Cc1cccc(NCC(N)=O)c1 + O | imine formation with methylamine | -22.0 |
| NC(=O)CNc1cccc(C=O)c1 + O ⇌ N + O=Cc1cccc(NCC(=O)O)c1 | hydrolysis of the C(=O)-N bond | 8.2 |
| NC(=O)CNc1cccc(C=O)c1 + CO ⇌ COC(O)c1cccc(NCC(N)=O)c1 | addition of methanol to the carbonyl group | -33.9 |
| CN(C)c1cccc(OCS)c1 + ClCl ⇌ CN(CCl)c1cccc(OCS)c1 + Cl | chlorination of a saturated carbon | -138.5 |
| CN(C)c1cccc(OCS)c1 + O[N+](=O)[O-] ⇌ CN(C)c1cc(OCS)cc([N+](=O)[O-])c1 + O | nitration of the aromatic ring with nitric acid | -133.1 |
| CN(C)c1cccc(OCS)c1 + ClCl ⇌ CN(C)c1cccc(OC(S)Cl)c1 + Cl | chlorination of a saturated carbon | -117.2 |
| CN(C)c1cccc(OCS)c1 + O[N+](=O)[O-] ⇌ CN(C)c1cccc(OCS)c1[N+](=O)[O-] + O | nitration of the aromatic ring with nitric acid | -94.2 |